Calculated electron affinities of radicals (gas phase, 298.15 K, machine-learned potential, ±2 kJ/mol)

| radical | anion | electron affinity (kJ/mol) |
| --- | --- | --- |
| C[C](N)C(=O)NCc1ccccc1 | C[C-](N)C(=O)NCc1ccccc1 | 95.2 |
| C#CCNC(=O)[C](N)NC(C)=O | C#CCNC(=O)[C-](N)NC(C)=O | 125.9 |
| C=Cc1oc(C[NH])cc1NC(C)=O | C=Cc1oc(C[NH-])cc1NC(C)=O | 130.7 |
| [NH]Cc1ccnc([N+](=O)[O-])c1 | [NH-]Cc1ccnc([N+](=O)[O-])c1 | 165.2 |
| c1cc2c(cn1)[N]CC1CCCCCC1C2 | c1cc2c(cn1)[N-]CC1CCCCCC1C2 | 171.5 |
| [CH2]C(=O)NCOC(C)=O | [CH2-]C(=O)NCOC(C)=O | 177.8 |
| [CH2]C(=O)Nc1cc(CN)oc1C=C | C=Cc1oc(CN)cc1NC([CH2-])=O | 190.0 |
| C#CCNC(=O)C(N)NC([CH2])=O | C#CCNC(=O)C(N)NC([CH2-])=O | 202.2 |
| [CH2]C(=O)OCNC(C)=O | [CH2-]C(=O)OCNC(C)=O | 210.9 |
| [CH2]C(=O)Oc1ccc(C(C)C)c(C=C)c1 | C=Cc1cc(OC([CH2-])=O)ccc1C(C)C | 212.4 |
| C[C](C)C(=O)C=CC(O)c1ccccc1 | C[C-](C)C(=O)C=CC(O)c1ccccc1 | 220.1 |
| [CH2]S(=O)c1ccc(Br)[nH]1 | [CH2-]S(=O)c1ccc(Br)[nH]1 | 225.5 |
| O=C(O)[CH]CC=C=Cc1ccc([N+](=O)[O-])cc1 | O=C(O)[CH-]CC=C=Cc1ccc([N+](=O)[O-])cc1 | 233.0 |
| C=Cc1oc(CN)cc1[N]C(C)=O | C=Cc1oc(CN)cc1[N-]C(C)=O | 244.8 |
| CC(C)C(=O)C=CC([O])c1ccccc1 | CC(C)C(=O)C=CC([O-])c1ccccc1 | 273.9 |
| CC(N)C(=O)[N]Cc1ccccc1 | CC(N)C(=O)[N-]Cc1ccccc1 | 291.0 |
| CC(=O)[N]COC(C)=O | CC(=O)[N-]COC(C)=O | 296.0 |
| CS(=O)C1=CC=C(Br)[N]1 | CS(=O)c1ccc(Br)[n-]1 | 299.3 |
| C#CCNC(=O)C(N)[N]C(C)=O | C#CCNC(=O)C(N)[N-]C(C)=O | 326.7 |
| C#CC[N]C(=O)C(N)NC(C)=O | C#CC[N-]C(=O)C(N)NC(C)=O | 329.8 |
| [C]#CCNC(=O)C(N)NC(C)=O | [C-]#CCNC(=O)C(N)NC(C)=O | 331.7 |
| [O]C(=O)CCC=C=Cc1ccc([N+](=O)[O-])cc1 | O=C([O-])CCC=C=Cc1ccc([N+](=O)[O-])cc1 | 370.9 |